Geometry, calculated (isolated molecules, Å, at the energy minimum)

24
C7H14N2O
C 0.364 -1.584 -1.251
C 1.252 -0.461 -0.758
C 0.592 0.915 -0.792
H -2.089 0.357 -0.967
H 1.053 1.842 2.881
C -0.499 1.077 0.249
H 2.140 -0.469 -1.399
C 0.822 -2.981 -0.924
H -2.688 1.936 1.404
H -1.918 2.088 -0.938
H 1.888 -3.097 -1.119
C 1.000 1.104 2.083
H 0.162 1.074 -1.780
H 1.607 -0.713 0.242
H 1.356 1.679 -0.642
O -0.650 -1.374 -1.879
N -2.976 1.296 0.673
C -1.907 1.199 -0.299
H 1.158 0.127 2.543
H 1.816 1.293 1.381
H 0.251 -3.704 -1.497
H -3.073 0.405 1.142
N -0.331 1.150 1.508
H 0.667 -3.160 0.141
SMILES: C/N=C(/CN)CCC(C)=O

24
C7H14N2O
C -1.442 0.590 1.256
H -2.900 -0.480 0.164
H -1.666 2.660 0.899
H 2.614 0.751 -0.849
H 1.412 -1.073 1.421
H 2.094 0.923 -2.543
H 2.714 -2.002 1.082
H 1.210 -2.567 -0.650
H 2.347 -1.405 -1.330
C 1.581 -1.540 -0.566
H -0.839 -1.894 0.315
H -1.826 2.201 2.610
O -0.610 0.075 1.973
C -0.946 -1.148 -0.474
C 0.422 -0.598 -0.807
C -2.065 1.916 1.590
H -1.339 -1.670 -1.350
N 2.154 -1.230 0.748
C 1.837 1.143 -1.505
N 0.516 0.605 -1.206
H -3.145 1.885 1.445
H -2.017 0.701 -0.792
H 1.800 2.224 -1.401
C -1.906 -0.067 -0.027
SMILES: C/N=C(\CN)CCC(C)=O

26
C12H14
H -2.664 -2.162 2.965
H 0.117 3.506 -1.289
H -0.599 2.962 -4.859
C -0.435 3.158 -3.810
H 2.765 -0.861 1.246
C 1.056 0.698 -0.055
H 0.898 1.568 -3.547
C 1.740 -1.179 1.387
H 2.266 -2.841 2.638
C -0.903 -2.007 1.747
H -0.070 -3.576 2.956
H -2.994 -1.968 1.246
H -2.427 -3.518 1.872
C 0.651 2.611 -1.619
H -0.832 1.175 -0.853
H 2.106 0.976 -0.044
C -0.606 -0.897 0.966
H 1.717 2.787 -1.454
C 0.221 1.430 -0.800
C 1.459 -2.294 2.170
C -2.326 -2.437 1.966
C 0.712 -0.467 0.769
C 0.147 -2.707 2.349
H -0.964 3.993 -3.370
C 0.386 2.404 -3.082
H -1.422 -0.355 0.504
SMILES: C=CC/C=C/c1cccc(C)c1

48
C19H25NO3
H 3.214 4.412 -3.320
H -2.928 -3.364 3.358
C -0.258 -3.391 3.691
C 0.432 1.305 -0.365
C 0.657 2.576 -0.976
H -5.156 -3.269 2.092
H 1.237 -2.004 -0.332
H -5.259 -2.350 0.592
C 1.832 2.880 -1.844
C 0.773 -1.067 -0.049
H -2.786 -1.973 0.647
H 1.711 -0.984 -2.452
H 3.855 2.190 -3.678
H 0.065 4.608 -1.161
N 3.375 2.682 -4.417
H 0.701 -2.933 3.919
H 2.099 4.278 -4.709
H -1.719 4.449 0.563
C -0.147 -1.103 1.022
C -1.312 2.400 0.985
C 2.011 -0.080 -1.917
C 2.590 3.743 -3.903
H -2.213 -4.068 1.917
C 1.068 0.077 -0.746
H -2.058 2.321 1.765
H 4.113 -0.346 -2.372
C -1.123 3.581 0.322
C -4.607 -2.979 1.195
H -3.553 -1.330 2.083
C -1.071 -2.498 2.778
H -0.795 -3.566 4.623
C -0.555 1.246 0.661
O 1.471 3.334 -3.053
H 1.891 0.732 -2.631
H 3.804 0.665 -0.955
H -1.214 -1.528 3.257
C -2.412 -3.120 2.425
H -1.592 0.056 2.114
H 2.832 2.034 -4.967
C -0.124 3.666 -0.664
O 2.981 2.800 -1.478
C -3.316 -2.258 1.556
O -0.290 -2.327 1.586
C -0.825 0.040 1.356
C 3.473 -0.216 -1.499
H -4.398 -3.886 0.628
H -0.079 -4.351 3.208
H 3.602 -1.087 -0.857
SMILES: CCC[C@@H](C)Oc1cc(CC)c2c(C(=O)OCN)cccc2c1

24
C5H12N2O4S
H 0.745 1.576 3.373
H -0.967 -0.777 -2.766
H 0.097 -2.786 -1.058
H -2.344 1.064 1.466
H 1.554 0.637 2.069
S -0.193 1.971 1.257
H 0.914 0.772 -1.558
O 0.325 1.950 -0.087
H 1.492 -1.732 -2.726
C -0.047 -1.717 -1.223
H 1.845 2.407 2.239
H -1.882 -0.214 -0.490
O 0.655 -1.218 1.022
H 2.045 -1.196 -1.126
O -0.867 3.141 1.741
H -1.147 0.090 2.363
N -1.301 -0.324 0.328
C -1.370 0.584 1.419
C 1.131 1.595 2.357
C 1.230 -1.141 -1.849
C -0.198 -1.088 0.155
O 1.015 0.175 -2.312
N -1.213 -1.466 -2.064
H -1.519 -2.304 -2.532
SMILES: CS(=O)(=O)CNC(=O)[C@@H](N)CO